# Enthalpies of homolysis (computed, isolated molecules, 298.15 K, some bonds left out, ±0.02 eV)

## C=CC(=O)CCOC

{"bond": "C-C", "radicals_formed": "[CH2]C(=O)C=C + [CH2]OC", "enthalpy_of_homolysis_ev": 3.535}
{"bond": "C-O", "radicals_formed": "C=CC(=O)CC[O] + [CH3]", "enthalpy_of_homolysis_ev": 3.647}
{"bond": "C-C", "radicals_formed": "C=C[C]=O + [CH2]COC", "enthalpy_of_homolysis_ev": 3.663}
{"bond": "C-O", "radicals_formed": "[CH2]CC(=O)C=C + C[O]", "enthalpy_of_homolysis_ev": 3.725}
{"bond": "C-H", "radicals_formed": "C=CC(=O)[CH]COC + [H]", "enthalpy_of_homolysis_ev": 4.009}
{"bond": "C-H", "radicals_formed": "C=CC(=O)C[CH]OC + [H]", "enthalpy_of_homolysis_ev": 4.124}
{"bond": "C-C", "radicals_formed": "[CH]=C + COCC[C]=O", "enthalpy_of_homolysis_ev": 4.153}
{"bond": "C-H", "radicals_formed": "[CH2]OCCC(=O)C=C + [H]", "enthalpy_of_homolysis_ev": 4.180}
{"bond": "C-H", "radicals_formed": "C=[C]C(=O)CCOC + [H]", "enthalpy_of_homolysis_ev": 4.693}
{"bond": "C-H", "radicals_formed": "[CH]=CC(=O)CCOC + [H]", "enthalpy_of_homolysis_ev": 4.800}

## O=C(Cc1ccccc1)Nc1cccc(Br)c1

{"bond": "C-C", "radicals_formed": "O=[C]Nc1cccc(Br)c1 + [CH2]c1ccccc1", "enthalpy_of_homolysis_ev": 3.341}
{"bond": "C-Br", "radicals_formed": "O=C(Cc1ccccc1)Nc1c[c]ccc1 + [Br]", "enthalpy_of_homolysis_ev": 3.558}
{"bond": "C-N", "radicals_formed": "O=[C]Cc1ccccc1 + [NH]c1cccc(Br)c1", "enthalpy_of_homolysis_ev": 3.726}
{"bond": "C-H", "radicals_formed": "O=C([CH]c1ccccc1)Nc1cccc(Br)c1 + [H]", "enthalpy_of_homolysis_ev": 3.862}
{"bond": "N-H", "radicals_formed": "O=C(Cc1ccccc1)[N]c1cccc(Br)c1 + [H]", "enthalpy_of_homolysis_ev": 4.314}
{"bond": "C-C", "radicals_formed": "[CH2]C(=O)Nc1cccc(Br)c1 + [c]1ccccc1", "enthalpy_of_homolysis_ev": 4.350}
{"bond": "C-N", "radicals_formed": "[NH]C(=O)Cc1ccccc1 + Brc1c[c]ccc1", "enthalpy_of_homolysis_ev": 4.844}
{"bond": "C-H", "radicals_formed": "O=C(Cc1ccccc1)Nc1c[c]cc(Br)c1 + [H]", "enthalpy_of_homolysis_ev": 4.885}
{"bond": "C-H", "radicals_formed": "O=C(Cc1c[c]ccc1)Nc1cccc(Br)c1 + [H]", "enthalpy_of_homolysis_ev": 4.894}
{"bond": "C-H", "radicals_formed": "O=C(Cc1[c]cccc1)Nc1cccc(Br)c1 + [H]", "enthalpy_of_homolysis_ev": 4.896}
{"bond": "C-H", "radicals_formed": "O=C(Cc1cc[c]cc1)Nc1cccc(Br)c1 + [H]", "enthalpy_of_homolysis_ev": 4.906}
{"bond": "C-H", "radicals_formed": "O=C(Cc1ccccc1)Nc1[c]ccc(Br)c1 + [H]", "enthalpy_of_homolysis_ev": 4.946}
{"bond": "C-H", "radicals_formed": "O=C(Cc1ccccc1)Nc1[c]c(Br)ccc1 + [H]", "enthalpy_of_homolysis_ev": 4.970}
{"bond": "C-H", "radicals_formed": "O=C(Cc1ccccc1)Nc1cc[c]c(Br)c1 + [H]", "enthalpy_of_homolysis_ev": 4.975}

## CC(C)CNS(=O)(=O)c1cccc(CN)c1

{"bond": "C-N", "radicals_formed": "[CH2]c1cccc(S(=O)(=O)NCC(C)C)c1 + [NH2]", "enthalpy_of_homolysis_ev": 3.192}
{"bond": "N-S", "radicals_formed": "CC(C)C[NH] + NCc1cccc([S](=O)=O)c1", "enthalpy_of_homolysis_ev": 3.216}
{"bond": "C-H", "radicals_formed": "CC(C)CNS(=O)(=O)c1cccc([CH]N)c1 + [H]", "enthalpy_of_homolysis_ev": 3.474}
{"bond": "C-C", "radicals_formed": "C[CH]C + [CH2]NS(=O)(=O)c1cccc(CN)c1", "enthalpy_of_homolysis_ev": 3.648}
{"bond": "C-S", "radicals_formed": "CC(C)CN[S](=O)=O + NCc1c[c]ccc1", "enthalpy_of_homolysis_ev": 3.684}
{"bond": "C-C", "radicals_formed": "[CH3] + C[CH]CNS(=O)(=O)c1cccc(CN)c1", "enthalpy_of_homolysis_ev": 3.860}
{"bond": "C-N", "radicals_formed": "[CH2]C(C)C + [NH]S(=O)(=O)c1cccc(CN)c1", "enthalpy_of_homolysis_ev": 3.935}
{"bond": "C-H", "radicals_formed": "CC(C)[CH]NS(=O)(=O)c1cccc(CN)c1 + [H]", "enthalpy_of_homolysis_ev": 4.148}
{"bond": "C-C", "radicals_formed": "CC(C)CNS(=O)(=O)c1c[c]ccc1 + [CH2]N", "enthalpy_of_homolysis_ev": 4.162}
{"bond": "C-H", "radicals_formed": "C[C](C)CNS(=O)(=O)c1cccc(CN)c1 + [H]", "enthalpy_of_homolysis_ev": 4.214}
{"bond": "N-H", "radicals_formed": "CC(C)CNS(=O)(=O)c1cccc(C[NH])c1 + [H]", "enthalpy_of_homolysis_ev": 4.336}
{"bond": "C-H", "radicals_formed": "[CH2]C(C)CNS(=O)(=O)c1cccc(CN)c1 + [H]", "enthalpy_of_homolysis_ev": 4.410}
{"bond": "N-H", "radicals_formed": "CC(C)C[N]S(=O)(=O)c1cccc(CN)c1 + [H]", "enthalpy_of_homolysis_ev": 4.429}
{"bond": "C-H", "radicals_formed": "CC(C)CNS(=O)(=O)c1c[c]cc(CN)c1 + [H]", "enthalpy_of_homolysis_ev": 4.891}
{"bond": "C-H", "radicals_formed": "CC(C)CNS(=O)(=O)c1cc[c]c(CN)c1 + [H]", "enthalpy_of_homolysis_ev": 4.902}
{"bond": "C-H", "radicals_formed": "CC(C)CNS(=O)(=O)c1[c]c(CN)ccc1 + [H]", "enthalpy_of_homolysis_ev": 4.940}
{"bond": "C-H", "radicals_formed": "CC(C)CNS(=O)(=O)c1[c]ccc(CN)c1 + [H]", "enthalpy_of_homolysis_ev": 4.961}

## CC1CCN(CO)CC1

{"bond": "C-N", "radicals_formed": "CC1CC[N]CC1 + [CH2]O", "enthalpy_of_homolysis_ev": 3.576}
{"bond": "C-C", "radicals_formed": "[CH3] + OCN1CC[CH]CC1", "enthalpy_of_homolysis_ev": 3.884}
{"bond": "C-O", "radicals_formed": "[CH2]N1CCC(C)CC1 + [OH]", "enthalpy_of_homolysis_ev": 3.913}
{"bond": "C-H", "radicals_formed": "CC1C[CH]N(CO)CC1 + [H]", "enthalpy_of_homolysis_ev": 3.966}
{"bond": "C-H", "radicals_formed": "CC1CCN([CH]O)CC1 + [H]", "enthalpy_of_homolysis_ev": 4.107}
{"bond": "C-H", "radicals_formed": "C[C]1CCN(CO)CC1 + [H]", "enthalpy_of_homolysis_ev": 4.226}
{"bond": "C-H", "radicals_formed": "CC1[CH]CN(CO)CC1 + [H]", "enthalpy_of_homolysis_ev": 4.369}
{"bond": "C-H", "radicals_formed": "[CH2]C1CCN(CO)CC1 + [H]", "enthalpy_of_homolysis_ev": 4.426}
{"bond": "O-H", "radicals_formed": "CC1CCN(C[O])CC1 + [H]", "enthalpy_of_homolysis_ev": 4.542}

## CC(C)(C)c1cc(S)on1

{"bond": "C-C", "radicals_formed": "[CH3] + C[C](C)c1cc(S)on1", "enthalpy_of_homolysis_ev": 3.348}
{"bond": "S-H", "radicals_formed": "CC(C)(C)c1cc([S])on1 + [H]", "enthalpy_of_homolysis_ev": 3.359}
{"bond": "C-S", "radicals_formed": "CC(C)(C)c1c[c]on1 + [SH]", "enthalpy_of_homolysis_ev": 3.992}
{"bond": "C-H", "radicals_formed": "[CH2]C(C)(C)c1cc(S)on1 + [H]", "enthalpy_of_homolysis_ev": 4.442}
{"bond": "C-H", "radicals_formed": "CC(C)(C)c1[c]c(S)on1 + [H]", "enthalpy_of_homolysis_ev": 5.245}

## N=C(CCl)OCC(=O)O

{"bond": "C-O", "radicals_formed": "N=C([O])CCl + [CH2]C(=O)O", "enthalpy_of_homolysis_ev": 3.308}
{"bond": "C-Cl", "radicals_formed": "[CH2]C(=N)OCC(=O)O + [Cl]", "enthalpy_of_homolysis_ev": 3.372}
{"bond": "C-C", "radicals_formed": "[CH2]OC(=N)CCl + O=[C]O", "enthalpy_of_homolysis_ev": 3.910}
{"bond": "C-H", "radicals_formed": "N=C([CH]Cl)OCC(=O)O + [H]", "enthalpy_of_homolysis_ev": 3.989}
{"bond": "C-H", "radicals_formed": "N=C(CCl)O[CH]C(=O)O + [H]", "enthalpy_of_homolysis_ev": 4.017}
{"bond": "C-C", "radicals_formed": "N=[C]OCC(=O)O + [CH2]Cl", "enthalpy_of_homolysis_ev": 4.050}
{"bond": "C-O", "radicals_formed": "N=[C]CCl + [O]CC(=O)O", "enthalpy_of_homolysis_ev": 4.414}
{"bond": "N-H", "radicals_formed": "[N]=C(CCl)OCC(=O)O + [H]", "enthalpy_of_homolysis_ev": 4.484}
{"bond": "C-O", "radicals_formed": "N=C(CCl)OC[C]=O + [OH]", "enthalpy_of_homolysis_ev": 4.733}
{"bond": "O-H", "radicals_formed": "N=C(CCl)OCC([O])=O + [H]", "enthalpy_of_homolysis_ev": 4.821}

## NC(=O)CC(=O)F

{"bond": "C-C", "radicals_formed": "N[C]=O + [CH2]C(=O)F", "enthalpy_of_homolysis_ev": 3.579}
{"bond": "C-C", "radicals_formed": "[CH2]C(N)=O + O=[C]F", "enthalpy_of_homolysis_ev": 4.003}
{"bond": "C-H", "radicals_formed": "NC(=O)[CH]C(=O)F + [H]", "enthalpy_of_homolysis_ev": 4.043}
{"bond": "C-N", "radicals_formed": "[NH2] + O=[C]CC(=O)F", "enthalpy_of_homolysis_ev": 4.437}
{"bond": "N-H", "radicals_formed": "[NH]C(=O)CC(=O)F + [H]", "enthalpy_of_homolysis_ev": 4.974}
{"bond": "C-F", "radicals_formed": "NC(=O)C[C]=O + [F]", "enthalpy_of_homolysis_ev": 5.261}

## COC(=O)c1nc(F)c[nH]1

{"bond": "C-O", "radicals_formed": "[CH3] + [O]C(=O)c1nc(F)c[nH]1", "enthalpy_of_homolysis_ev": 3.931}
{"bond": "N-H", "radicals_formed": "COC(=O)C1=NC(F)=C[N]1 + [H]", "enthalpy_of_homolysis_ev": 4.236}
{"bond": "C-H", "radicals_formed": "[CH2]OC(=O)c1nc(F)c[nH]1 + [H]", "enthalpy_of_homolysis_ev": 4.315}
{"bond": "C-O", "radicals_formed": "C[O] + O=[C]c1nc(F)c[nH]1", "enthalpy_of_homolysis_ev": 4.417}
{"bond": "C-C", "radicals_formed": "CO[C]=O + Fc1c[nH][c]n1", "enthalpy_of_homolysis_ev": 4.900}
{"bond": "C-H", "radicals_formed": "COC(=O)c1nc(F)[c][nH]1 + [H]", "enthalpy_of_homolysis_ev": 5.313}
{"bond": "C-F", "radicals_formed": "COC(=O)c1n[c]c[nH]1 + [F]", "enthalpy_of_homolysis_ev": 5.609}